**Geometry of CS[C@](N[C@H]1CCCCS1)(Oc1nnncc1Br)c1cncnn1, C13H16BrN7OS2 (computed, isolated molecules, Å, at the energy minimum)**

Rotational constants (GHz): 0.185, 0.176, 0.113

40
CS[C@](N[C@H]1CCCCS1)(Oc1nnncc1Br)c1cncnn1 C13H16BrN7OS2
H -3.14 -1.74 -3.92
N 3.62 1.59 2.63
H 3.74 0.53 -1.03
H -3.47 2.24 3.52
S 1.47 1.35 -1.25
H -1.29 0.66 -1.61
O -0.06 1.50 0.72
N -0.92 0.28 3.92
H -2.15 0.09 -0.18
H 4.95 0.28 3.52
H -1.61 -3.26 -2.65
Br -2.61 3.18 0.79
H 2.62 -0.75 -1.56
C -1.92 2.00 2.06
H 2.16 2.60 1.57
S 0.24 -1.76 -2.37
H -1.05 -2.12 -0.42
H -3.59 -0.10 -2.14
C -2.80 -0.84 -2.00
H 3.12 0.51 -2.69
N 3.69 -0.78 2.32
N -2.05 0.90 4.17
N 0.35 -0.78 0.17
H -3.25 -1.68 -1.46
C -0.74 1.29 1.85
C 2.59 1.63 1.81
C -0.60 -1.22 -0.83
C 2.88 0.30 -1.65
C 2.08 0.45 1.25
C -1.71 -0.22 -1.13
N 2.64 -0.72 1.49
H -1.89 -0.49 -3.93
C -2.30 -1.33 -3.35
C 4.11 0.36 2.85
N -0.27 0.46 2.78
C -1.23 -2.40 -3.21
C 0.91 0.49 0.29
C -2.55 1.76 3.26
H -0.88 -2.75 -4.18
H 0.92 -1.50 0.59